Bond lengths and angles, computed (gas phase, atoms numbered as in the SMILES, hydrogens last)

CC(C)[C@H]1COC(=O)[C@H]1CCO

bond	length (Å)
C1-C2	1.525
C2-C3	1.526
C2-C4	1.535
C4-C5	1.528
C5-O6	1.441
O6-C7	1.345
C7=O8	1.203
C7-C9	1.517
C9-C10	1.524
C10-C11	1.527
C11-O12	1.407
C9-C4	1.537
C1-H13	1.091
C1-H14	1.090
C1-H15	1.089
C2-H16	1.093
C3-H17	1.091
C3-H18	1.090
C3-H19	1.089
C4-H20	1.091
C5-H21	1.086
C5-H22	1.090
C9-H23	1.098
C10-H24	1.093
C10-H25	1.091
C11-H26	1.089
C11-H27	1.098
O12-H28	0.967

angle	value (degrees)
C1-C2-C3	110.3
C1-C2-C4	110.3
C3-C2-C4	113.9
C2-C4-C5	113.5
C2-C4-C9	115.0
C5-C4-C9	100.4
C4-C5-O6	106.0
C5-O6-C7	110.3
O6-C7-O8	121.4
O6-C7-C9	109.6
O8-C7-C9	129.0
C7-C9-C10	117.2
C7-C9-C4	102.5
C10-C9-C4	117.3

CC(C)[C@H]1COC(=O)[C@@H]1CCO

bond	length (Å)
C1-C2	1.526
C2-C3	1.523
C2-C4	1.529
C4-C5	1.531
C5-O6	1.435
O6-C7	1.343
C7=O8	1.203
C7-C9	1.519
C9-C10	1.532
C10-C11	1.526
C11-O12	1.407
C9-C4	1.533
C1-H13	1.089
C1-H14	1.090
C1-H15	1.092
C2-H16	1.096
C3-H17	1.089
C3-H18	1.092
C3-H19	1.089
C4-H20	1.095
C5-H21	1.092
C5-H22	1.086
C9-H23	1.097
C10-H24	1.092
C10-H25	1.090
C11-H26	1.089
C11-H27	1.098
O12-H28	0.967

angle	value (degrees)
C1-C2-C3	110.0
C1-C2-C4	110.4
C3-C2-C4	112.9
C2-C4-C5	111.5
C2-C4-C9	115.8
C5-C4-C9	102.8
C4-C5-O6	106.9
C5-O6-C7	110.7
O6-C7-O8	121.3
O6-C7-C9	110.9
O8-C7-C9	127.9
C7-C9-C10	113.1
C7-C9-C4	103.7
C10-C9-C4	114.8

CC(C)[C@H]1COC(=O)[C@@H]1CN

bond	length (Å)
C1-C2	1.524
C2-C3	1.526
C2-C4	1.527
C4-C5	1.532
C5-O6	1.436
O6-C7	1.347
C7=O8	1.199
C7-C9	1.520
C9-C10	1.526
C10-N11	1.461
C9-C4	1.527
C1-H12	1.092
C1-H13	1.090
C1-H14	1.089
C2-H15	1.096
C3-H16	1.092
C3-H17	1.090
C3-H18	1.090
C4-H19	1.093
C5-H20	1.086
C5-H21	1.092
C9-H22	1.095
C10-H23	1.088
C10-H24	1.093
N11-H25	1.012
N11-H26	1.010

angle	value (degrees)
C1-C2-C3	110.1
C1-C2-C4	112.4
C3-C2-C4	110.2
C2-C4-C5	111.8
C2-C4-C9	116.2
C5-C4-C9	102.2
C4-C5-O6	107.0
C5-O6-C7	110.4
O6-C7-O8	122.4
O6-C7-C9	110.5
O8-C7-C9	127.1
C7-C9-C10	109.2
C7-C9-C4	103.7
C10-C9-C4	116.8

CC(C)[C@H]1COC(=O)[C@H]1CO

bond	length (Å)
C1-C2	1.525
C2-C3	1.527
C2-C4	1.536
C4-C5	1.532
C5-O6	1.442
O6-C7	1.347
C7=O8	1.202
C7-C9	1.513
C9-C10	1.522
C10-O11	1.410
C9-C4	1.532
C1-H12	1.089
C1-H13	1.090
C1-H14	1.091
C2-H15	1.094
C3-H16	1.089
C3-H17	1.090
C3-H18	1.091
C4-H19	1.091
C5-H20	1.090
C5-H21	1.086
C9-H22	1.095
C10-H23	1.093
C10-H24	1.089
O11-H25	0.964

angle	value (degrees)
C1-C2-C3	110.2
C1-C2-C4	110.1
C3-C2-C4	114.0
C2-C4-C5	113.6
C2-C4-C9	115.2
C5-C4-C9	100.0
C4-C5-O6	106.2
C5-O6-C7	109.8
O6-C7-O8	122.6
O6-C7-C9	109.8
O8-C7-C9	127.7
C7-C9-C10	112.0
C7-C9-C4	102.9
C10-C9-C4	119.5

CC(C)[C@H]1COC(=O)[C@@H]1N

bond	length (Å)
C1-C2	1.526
C2-C3	1.523
C2-C4	1.526
C4-C5	1.529
C5-O6	1.438
O6-C7	1.351
C7=O8	1.197
C7-C9	1.527
C9-N10	1.449
C9-C4	1.525
C1-H11	1.089
C1-H12	1.092
C1-H13	1.090
C2-H14	1.096
C3-H15	1.090
C3-H16	1.087
C3-H17	1.092
C4-H18	1.097
C5-H19	1.092
C5-H20	1.085
C9-H21	1.096
N10-H22	1.014
N10-H23	1.014

angle	value (degrees)
C1-C2-C3	110.3
C1-C2-C4	110.5
C3-C2-C4	112.0
C2-C4-C5	113.0
C2-C4-C9	116.6
C5-C4-C9	101.1
C4-C5-O6	106.6
C5-O6-C7	109.7
O6-C7-O8	123.0
O6-C7-C9	110.0
O8-C7-C9	127.0
C7-C9-N10	114.1
C7-C9-C4	102.8
N10-C9-C4	115.5

CC(C)[C@H]1COC(=O)[C@H]1OC(F)(F)F

bond	length (Å)
C1-C2	1.525
C2-C3	1.526
C2-C4	1.534
C4-C5	1.532
C5-O6	1.442
O6-C7	1.348
C7=O8	1.191
C7-C9	1.525
C9-O10	1.419
O10-C11	1.341
C11-F12	1.316
C11-F13	1.342
C11-F14	1.335
C9-C4	1.527
C1-H15	1.090
C1-H16	1.089
C1-H17	1.091
C2-H18	1.092
C3-H19	1.089
C3-H20	1.091
C3-H21	1.089
C4-H22	1.089
C5-H23	1.089
C5-H24	1.086
C9-H25	1.093

angle	value (degrees)
C1-C2-C3	110.8
C1-C2-C4	110.1
C3-C2-C4	113.8
C2-C4-C5	114.2
C2-C4-C9	114.0
C5-C4-C9	99.4
C4-C5-O6	106.7
C5-O6-C7	110.6
O6-C7-O8	124.0
O6-C7-C9	108.1
O8-C7-C9	127.8
C7-C9-O10	108.9
C7-C9-C4	104.0
O10-C9-C4	116.1